**Bonds broken and formed (calculated, isolated molecules, 298.15 K, bond dissociation enthalpies in kcal/mol, from a machine-learned potential, ±0.4 kcal/mol)**

N#CCN=C=O + F → O=C=NCF + C#N
Broken: C-C in N#CCN=C=O 108.1, F-H in F 136.3
Formed: C-F in O=C=NCF 107.6, C-H in C#N 126.3
ΔH = 244.4 - 233.9 = 10.5 kcal/mol

NC(=O)CN=C=O + O → O=C=NCO + NC=O
Broken: C-C in NC(=O)CN=C=O 80.9, O-H in O 118.6
Formed: C-O in O=C=NCO 89.6, C-H in NC=O 93.8
ΔH = 199.5 - 183.4 = 16.1 kcal/mol